Electron affinities of radicals, computed (gas phase, 298.15 K, ±1.9 kJ/mol)

radical: anion; electron affinity (kJ/mol)
CCc1nc([NH])cs1: CCc1nc([NH-])cs1; 142
O=C([CH]CO)OCF: O=C([CH-]CO)OCF; 227
[O]CCC(=O)OCF: O=C(CC[O-])OCF; 224
[CH2]C(=O)C(=O)CCC#N: [CH2-]C(=O)C(=O)CCC#N; 262
CC(=O)C(=O)[CH]CC#N: CC(=O)C(=O)[CH-]CC#N; 272
CC(=O)C(=O)C[CH]C#N: CC(=O)C(=O)C[CH-]C#N; 212
[C]#Cc1cc[nH]c1: [C-]#Cc1cc[nH]c1; 254
C#CC1=C[N]C=C1: C#Cc1cc[n-]c1; 247